# Bond dissociation enthalpy by substituent, calculated (isolated molecules, 298.15 K, machine-learned potential, ±0.5 kcal/mol)

substituent: molecule | product | bond dissociation enthalpy (kcal/mol)
tert-butyl: CC(CCC#N)C(C)(C)C | [CH2]C(CCC#N)C(C)(C)C + [H] | 100.0
methylsulfonyl: CC(CCC#N)S(C)(=O)=O | [CH2]C(CCC#N)S(C)(=O)=O + [H] | 101.4
H: CCCCC#N | [CH2]CCCC#N + [H] | 101.4
benzyl: CC(CCC#N)Cc1ccccc1 | [CH2]C(CCC#N)Cc1ccccc1 + [H] | 101.6
aminomethyl: CC(CN)CCC#N | [CH2]C(CN)CCC#N + [H] | 101.6
formyl: CC(C=O)CCC#N | [CH2]C(C=O)CCC#N + [H] | 101.9
acetamido: CC(=O)NC(C)CCC#N | [CH2]C(CCC#N)NC(C)=O + [H] | 102.1
methoxycarbonyl: COC(=O)C(C)CCC#N | [CH2]C(CCC#N)C(=O)OC + [H] | 102.3
carbamoyl: CC(CCC#N)C(N)=O | [CH2]C(CCC#N)C(N)=O + [H] | 102.4
azido: CC(CCC#N)N=[N+]=[N-] | [CH2]C(CCC#N)N=[N+]=[N-] + [H] | 103.0
acetoxy: CC(=O)OC(C)CCC#N | [CH2]C(CCC#N)OC(C)=O + [H] | 103.1
phosphonooxy: CC(CCC#N)OP(=O)(O)O | [CH2]C(CCC#N)OP(=O)(O)O + [H] | 104.0

dimethylphosphino: CP(C)C(O)(O)Cc1ccccc1 | CP(C)C(O)(O)[CH]c1ccccc1 + [H] | 89.5
H: OC(O)Cc1ccccc1 | OC(O)[CH]c1ccccc1 + [H] | 90.6
methoxymethyl: COCC(O)(O)Cc1ccccc1 | COCC(O)(O)[CH]c1ccccc1 + [H] | 91.5
4-pyridyl: OC(O)(Cc1ccccc1)c1ccncc1 | OC(O)([CH]c1ccccc1)c1ccncc1 + [H] | 91.6
isopropyl: CC(C)C(O)(O)Cc1ccccc1 | CC(C)C(O)(O)[CH]c1ccccc1 + [H] | 91.7
methoxy: COC(O)(O)Cc1ccccc1 | COC(O)(O)[CH]c1ccccc1 + [H] | 93.0
cyano: N#CC(O)(O)Cc1ccccc1 | N#CC(O)(O)[CH]c1ccccc1 + [H] | 93.4

vinyl: C#CCOC(=O)C(O)C=C | C#CCOC(=O)[C](O)C=C + [H] | 74.8
acetamido: C#CCOC(=O)C(O)NC(C)=O | C#CCOC(=O)[C](O)NC(C)=O + [H] | 79.3
dimethylamino: C#CCOC(=O)C(O)N(C)C | C#CCOC(=O)[C](O)N(C)C + [H] | 80.7
hydroxy: C#CCOC(=O)C(O)O | C#CCOC(=O)[C](O)O + [H] | 81.6
methyl: C#CCOC(=O)C(C)O | C#CCOC(=O)[C](C)O + [H] | 81.8
methylthio: C#CCOC(=O)C(O)SC | C#CCOC(=O)[C](O)SC + [H] | 83.3
isopropyl: C#CCOC(=O)C(O)C(C)C | C#CCOC(=O)[C](O)C(C)C + [H] | 83.5
carboxy: C#CCOC(=O)C(O)C(=O)O | C#CCOC(=O)[C](O)C(=O)O + [H] | 84.0
H: C#CCOC(=O)CO | C#CCOC(=O)[CH]O + [H] | 84.5
chloro: C#CCOC(=O)C(O)Cl | C#CCOC(=O)[C](O)Cl + [H] | 88.7
bromo: C#CCOC(=O)C(O)Br | C#CCOC(=O)[C](O)Br + [H] | 90.2
fluoro: C#CCOC(=O)C(O)F | C#CCOC(=O)[C](O)F + [H] | 92.7